Geometry and vibrations of C#CCCOC(=O)/C=C/c1ccc(F)cc1, C13H11FO2 (computed, gas phase, Å, at the energy minimum):

27
C#CCCOC(=O)/C=C/c1ccc(F)cc1
O -1.2701 -1.7428 -0.0668
C 0.3626 -6.6460 -1.1835
H 1.6146 -3.7094 -1.5287
C 0.6257 -3.5395 0.3671
C -1.4520 4.7164 0.1965
H 1.6306 2.4188 0.6259
C 0.7636 3.0526 0.5082
C -0.4930 2.4847 0.2637
H -2.5657 2.9109 -0.0830
O 0.8872 -2.1333 0.4560
H -1.7097 0.7157 -0.0777
H -0.3410 -3.7606 0.8125
H -0.1349 -3.5059 -1.6370
H 1.8841 4.8757 0.7854
C -0.1705 -1.3316 0.2147
C 0.2141 0.0847 0.3482
C 0.5001 -5.4490 -1.1636
H -2.2942 5.3812 0.0787
C -0.1949 5.2336 0.4411
C 0.6627 -4.0003 -1.0839
H 0.2383 -7.6995 -1.2159
H 1.4160 -4.0128 0.9416
C -0.7042 1.0423 0.1650
F -0.0442 6.5630 0.5280
C -1.5899 3.3365 0.1084
H 1.2441 0.2889 0.6007
C 0.9206 4.4258 0.5984

Harmonic vibrations (cm^-1): 21, 27, 42, 69, 79, 103, 128, 163, 205, 213, 254, 318, 349, 377, 396, 420, 424, 465, 515, 521, 559, 646, 647, 659, 701, 720, 755, 782, 807, 827, 848, 867, 886, 958, 960, 972, 978, 1015, 1032, 1049, 1075, 1104, 1114, 1179, 1200, 1225, 1264, 1274, 1308, 1316, 1323, 1339, 1343, 1356, 1426, 1448, 1488, 1501, 1553, 1636, 1655, 1693, 1775, 2179, 3060, 3093, 3109, 3158, 3162, 3188, 3196, 3209, 3219, 3220, 3464
Zero-point energy: 542 kJ/mol
Entropy at 298.15 K (vibrations below 60 cm^-1 counted as 60): 520.6 J/(mol K)
Rotational constants (GHz): 2.720, 0.141, 0.137